# Enthalpies of homolysis (computed, gas phase, 298.15 K, some bonds left out, machine-learned potential, ±0.02 eV)

## NCC=CC(=O)CBr

bond,radicals formed,enthalpy of homolysis (eV)
C-H,NCC=[C]C(=O)CBr + [H] (hydrogen atom),4.680
C-H,NC[C]=CC(=O)CBr + [H] (hydrogen atom),4.676
N-H,[NH]CC=CC(=O)CBr + [H] (hydrogen atom),4.396
C-C,[CH]=CCN + O=[C]CBr,4.195
C-C,[CH2]N + [CH]=CC(=O)CBr,4.123
C-H,NCC=CC(=O)[CH]Br + [H] (hydrogen atom),4.033
C-C,NCC=C[C]=O + [CH2]Br,3.511
C-H,N[CH]C=CC(=O)CBr + [H] (hydrogen atom),3.108
C-N,[NH2] (amino radical) + [CH2]C=CC(=O)CBr,2.961
C-Br,[CH2]C(=O)C=CCN + [Br] (bromine atom),2.719

## C=C(C)C(C)N=[N+]=[N-]

bond,radicals formed,enthalpy of homolysis (eV)
C-H,[CH]=C(C)C(C)N=[N+]=[N-] + [H] (hydrogen atom),4.870
C-H,[CH2]C(N=[N+]=[N-])C(=C)C + [H] (hydrogen atom),4.457
C-C,C=[C]C(C)N=[N+]=[N-] + [CH3] (methyl radical),4.362
C-C,C=[C]C + C[CH]N=[N+]=[N-],3.887
C-H,[CH2]C(=C)C(C)N=[N+]=[N-] + [H] (hydrogen atom),3.868
C-H,C=C(C)[C](C)N=[N+]=[N-] + [H] (hydrogen atom),3.468
C-C,C=C(C)[CH]N=[N+]=[N-] + [CH3] (methyl radical),3.134
C-N,C=C(C)[CH]C + [N]=[N+]=[N-],2.618

## COC(=O)c1cc(N(C)C)ccc1S

bond,radicals formed,enthalpy of homolysis (eV)
C-H,COC(=O)c1cc(N(C)C)c[c]c1S + [H] (hydrogen atom),4.904
C-H,COC(=O)c1[c]c(N(C)C)ccc1S + [H] (hydrogen atom),4.825
C-H,COC(=O)c1cc(N(C)C)[c]cc1S + [H] (hydrogen atom),4.822
C-C,CO[C]=O + CN(C)c1c[c]c(S)cc1,4.635
C-H,[CH2]OC(=O)c1cc(N(C)C)ccc1S + [H] (hydrogen atom),4.303
C-O,C[O] (methoxy radical) + CN(C)c1ccc(S)c([C]=O)c1,4.295
C-N,COC(=O)c1c[c]ccc1S + C[N]C,4.119
C-H,[CH2]N(C)c1ccc(S)c(C(=O)OC)c1 + [H] (hydrogen atom),3.904
C-S,COC(=O)c1[c]ccc(N(C)C)c1 + [SH] (sulfanyl radical),3.815
S-H,COC(=O)c1cc(N(C)C)ccc1[S] + [H] (hydrogen atom),3.462
C-N,C[N]c1ccc(S)c(C(=O)OC)c1 + [CH3] (methyl radical),2.961

## CCCCC(C)N

bond,radicals formed,enthalpy of homolysis (eV)
C-H,[CH2]C(N)CCCC + [H] (hydrogen atom),4.417
C-H,[CH2]CCCC(C)N + [H] (hydrogen atom),4.399
N-H,CCCCC(C)[NH] + [H] (hydrogen atom),4.359
C-H,CCC[CH]C(C)N + [H] (hydrogen atom),4.313
C-H,C[CH]CCC(C)N + [H] (hydrogen atom),4.269
C-H,CC[CH]CC(C)N + [H] (hydrogen atom),4.258
C-H,CCCC[C](C)N + [H] (hydrogen atom),3.951
C-C,[CH3] (methyl radical) + [CH2]CCC(C)N,3.869
C-C,[CH2]CC + [CH2]C(C)N,3.861
C-C,[CH2]C (ethyl radical) + [CH2]CC(C)N,3.794
C-N,C[CH]CCCC + [NH2] (amino radical),3.712
C-C,CCCC[CH]N + [CH3] (methyl radical),3.599
C-C,[CH2]CCC + C[CH]N,3.551

## CC(C)(C)c1cc(C=O)ccn1

bond,radicals formed,enthalpy of homolysis (eV)
C-H,CC(C)(C)c1cc(C=O)[c]cn1 + [H] (hydrogen atom),4.950
C-H,CC(C)(C)c1[c]c(C=O)ccn1 + [H] (hydrogen atom),4.943
C-H,CC(C)(C)c1cc(C=O)c[c]n1 + [H] (hydrogen atom),4.632
C-H,[CH2]C(C)(C)c1cc(C=O)ccn1 + [H] (hydrogen atom),4.443
C-C,C[C](C)C (tert-butyl radical) + O=Cc1c[c]ncc1,4.196
C-C,CC(C)(C)c1c[c]ccn1 + [CH]=O (formyl radical),4.190
C-H,CC(C)(C)c1cc([C]=O)ccn1 + [H] (hydrogen atom),3.960
C-C,[CH3] (methyl radical) + C[C](C)c1cc(C=O)ccn1,3.291

## COC(=O)c1nc(Cl)c[nH]1

bond,radicals formed,enthalpy of homolysis (eV)
C-H,COC(=O)c1nc(Cl)[c][nH]1 + [H] (hydrogen atom),5.297
C-C,CO[C]=O + Clc1c[nH][c]n1,4.882
C-O,C[O] (methoxy radical) + O=[C]c1nc(Cl)c[nH]1,4.420
C-Cl,COC(=O)c1n[c]c[nH]1 + [Cl] (chlorine atom),4.323
C-H,[CH2]OC(=O)c1nc(Cl)c[nH]1 + [H] (hydrogen atom),4.317
N-H,COC(=O)C1=NC(Cl)=C[N]1 + [H] (hydrogen atom),4.267
C-O,[CH3] (methyl radical) + [O]C(=O)c1nc(Cl)c[nH]1,3.932